A molecule relaxed and distorted: calculated positions (Å); atoms in the order of the SMILES, hydrogens last

# C=C(C)NC(=O)Nc1ccncc1

0.425 eV higher:
24
positions
C -2.019 -1.824 0.422
C -0.853 -2.348 0.863
C -0.805 -3.313 2.018
N 0.449 -2.030 0.403
C 1.001 -0.929 -0.198
O 2.126 -0.930 -0.684
N 0.200 0.180 -0.117
C 0.463 1.444 -0.575
C 1.593 1.760 -1.354
C 1.755 3.097 -1.757
N 0.837 4.082 -1.536
C -0.185 3.753 -0.821
C -0.393 2.505 -0.335
H -1.992 -1.208 -0.513
H -2.941 -2.050 0.830
H -0.279 -2.934 2.844
H -0.310 -4.226 1.702
H -1.857 -3.576 2.297
H 1.114 -2.786 0.529
H -0.654 0.117 0.404
H 2.320 1.018 -1.625
H 2.584 3.368 -2.401
H -0.897 4.572 -0.599
H -1.327 2.312 0.233

Relaxed:
24
positions
C -1.966 -1.820 0.380
C -0.838 -2.339 0.881
C -0.836 -3.329 2.007
N 0.452 -2.052 0.415
C 0.989 -0.920 -0.176
O 2.106 -0.949 -0.652
N 0.188 0.190 -0.122
C 0.477 1.463 -0.613
C 1.595 1.780 -1.381
C 1.733 3.093 -1.814
N 0.878 4.084 -1.553
C -0.187 3.757 -0.816
C -0.432 2.484 -0.329
H -1.981 -1.180 -0.488
H -2.909 -2.082 0.833
H -0.307 -2.927 2.871
H -0.326 -4.245 1.703
H -1.851 -3.586 2.294
H 1.151 -2.768 0.524
H -0.662 0.102 0.410
H 2.330 1.033 -1.626
H 2.597 3.359 -2.412
H -0.884 4.557 -0.602
H -1.315 2.291 0.265